# Electron affinities of radicals, calculated (isolated molecules, 298.15 K, machine-learned potential, ±0.02 eV)

radical: anion, electron affinity (eV)
[CH2]S(=O)(=O)c1cc(Cc2ccccc2)on1: [CH2-]S(=O)(=O)c1cc(Cc2ccccc2)on1, 2.581
CS(=O)(=O)c1cc(C[O])no1: CS(=O)(=O)c1cc(C[O-])no1, 2.743
[CH2]S(=O)(=O)c1cc(O)no1: [CH2-]S(=O)(=O)c1cc(O)no1, 2.780
[CH2]S(=O)(=O)c1cc(CO)no1: [CH2-]S(=O)(=O)c1cc(CO)no1, 2.960
[CH2]S(=O)(=O)c1cc(C(=O)O)on1: [CH2-]S(=O)(=O)c1cc(C(=O)O)on1, 2.962
[CH2]S(=O)(=O)c1cc(Br)no1: [CH2-]S(=O)(=O)c1cc(Br)no1, 2.965
[CH2]S(=O)(=O)c1cc(F)no1: [CH2-]S(=O)(=O)c1cc(F)no1, 3.056
[CH2]S(=O)(=O)c1cc(C=O)no1: [CH2-]S(=O)(=O)c1cc(C=O)no1, 3.096
[CH2]S(=O)(=O)c1cc(C(=O)O)no1: [CH2-]S(=O)(=O)c1cc(C(=O)O)no1, 3.211
CS(=O)(=O)c1cc([O])no1: CS(=O)(=O)c1cc([O-])no1, 3.424
CS(=O)(=O)c1cc(C([O])=O)no1: CS(=O)(=O)c1cc(C(=O)[O-])no1, 4.346
CS(=O)(=O)c1cc(C([O])=O)on1: CS(=O)(=O)c1cc(C(=O)[O-])on1, 4.503